## Enthalpies of homolysis, computed (isolated molecules, 298.15 K, machine-learned potential, ±0.5 kcal/mol)

### CC#Cc1ccc(N(C)C)cc1

| bond | radicals formed | enthalpy of homolysis (kcal/mol) |
| --- | --- | --- |
| C-N | CC#Cc1ccc([N]C)cc1 + methyl radical ([CH3]) | 68.6 |
| C-H | [CH2]C#Cc1ccc(N(C)C)cc1 + hydrogen atom ([H]) | 87.5 |
| C-H | [CH2]N(C)c1ccc(C#CC)cc1 + hydrogen atom ([H]) | 90.0 |
| C-N | CC#Cc1cc[c]cc1 + C[N]C | 94.9 |
| C-H | CC#Cc1c[c]c(N(C)C)cc1 + hydrogen atom ([H]) | 111.2 |
| C-H | CC#Cc1[c]cc(N(C)C)cc1 + hydrogen atom ([H]) | 113.2 |
| C-C | methyl radical ([CH3]) + [C]#Cc1ccc(N(C)C)cc1 | 117.1 |
| C-C | [C]#CC + CN(C)c1cc[c]cc1 | 140.9 |

### CSc1ncccc1N

| bond | radicals formed | enthalpy of homolysis (kcal/mol) |
| --- | --- | --- |
| C-S | methyl radical ([CH3]) + Nc1cccnc1[S] | 67.7 |
| C-S | C[S] + Nc1[c]nccc1 | 84.4 |
| N-H | CSc1ncccc1[NH] + hydrogen atom ([H]) | 89.8 |
| C-H | [CH2]Sc1ncccc1N + hydrogen atom ([H]) | 94.8 |
| C-N | CSc1[c]cccn1 + amino radical ([NH2]) | 105.5 |
| C-H | CSc1n[c]ccc1N + hydrogen atom ([H]) | 108.8 |
| C-H | CSc1ncc[c]c1N + hydrogen atom ([H]) | 112.6 |
| C-H | CSc1nc[c]cc1N + hydrogen atom ([H]) | 113.6 |

### COCC(N)CSC

| bond | radicals formed | enthalpy of homolysis (kcal/mol) |
| --- | --- | --- |
| C-S | COCC(N)C[S] + methyl radical ([CH3]) | 73.2 |
| C-S | [CH2]C(N)COC + C[S] | 73.6 |
| C-C | COC[CH]N + [CH2]SC | 75.8 |
| C-C | [CH2]OC + CSC[CH]N | 78.6 |
| C-O | methyl radical ([CH3]) + CSCC(N)C[O] | 83.9 |
| C-O | methoxy radical (C[O]) + [CH2]C(N)CSC | 86.3 |
| C-N | COC[CH]CSC + amino radical ([NH2]) | 86.8 |
| C-H | COC[C](N)CSC + hydrogen atom ([H]) | 91.3 |
| C-H | [CH2]SCC(N)COC + hydrogen atom ([H]) | 93.9 |
| C-H | COCC(N)[CH]SC + hydrogen atom ([H]) | 94.1 |
| C-H | CO[CH]C(N)CSC + hydrogen atom ([H]) | 96.4 |
| C-H | [CH2]OCC(N)CSC + hydrogen atom ([H]) | 96.4 |
| N-H | COCC([NH])CSC + hydrogen atom ([H]) | 101.8 |

### c1nc2c(s1)CCC2

| bond | radicals formed | enthalpy of homolysis (kcal/mol) |
| --- | --- | --- |
| C-H | [CH]1CCc2ncsc21 + hydrogen atom ([H]) | 85.0 |
| C-H | [CH]1CCc2scnc21 + hydrogen atom ([H]) | 88.4 |
| C-H | [CH]1Cc2ncsc2C1 + hydrogen atom ([H]) | 97.1 |
| C-H | [c]1nc2c(s1)CCC2 + hydrogen atom ([H]) | 111.2 |

### C=CC1COC(OS(C)(=O)=O)C1

| bond | radicals formed | enthalpy of homolysis (kcal/mol) |
| --- | --- | --- |
| C-S | C=CC1COC(O[S](=O)=O)C1 + methyl radical ([CH3]) | 79.2 |
| O-S | C=CC1COC([O])C1 + C[S](=O)=O | 81.3 |
| C-H | C=C[C]1COC(OS(C)(=O)=O)C1 + hydrogen atom ([H]) | 83.3 |
| C-O | C=CC1C[CH]OC1 + CS([O])(=O)=O | 91.6 |
| C-H | C=CC1[CH]OC(OS(C)(=O)=O)C1 + hydrogen atom ([H]) | 95.3 |
| C-C | vinyl radical ([CH]=C) + CS(=O)(=O)OC1C[CH]CO1 | 98.7 |
| C-H | C=CC1CO[C](OS(C)(=O)=O)C1 + hydrogen atom ([H]) | 99.2 |
| C-H | C=CC1[CH]C(OS(C)(=O)=O)OC1 + hydrogen atom ([H]) | 99.4 |
| C-H | [CH2]S(=O)(=O)OC1CC(C=C)CO1 + hydrogen atom ([H]) | 104.2 |
| C-H | C=[C]C1COC(OS(C)(=O)=O)C1 + hydrogen atom ([H]) | 108.4 |
| C-H | [CH]=CC1COC(OS(C)(=O)=O)C1 + hydrogen atom ([H]) | 111.5 |

### C=CCSC=CSC

| bond | radicals formed | enthalpy of homolysis (kcal/mol) |
| --- | --- | --- |
| C-S | allyl radical ([CH2]C=C) + CSC=C[S] | 48.7 |
| C-S | C=CCSC=C[S] + methyl radical ([CH3]) | 62.4 |
| C-H | C=C[CH]SC=CSC + hydrogen atom ([H]) | 83.0 |
| C-S | [CH]=CSCC=C + C[S] | 85.7 |
| C-S | C=CC[S] + [CH]=CSC | 87.8 |
| C-H | [CH2]SC=CSCC=C + hydrogen atom ([H]) | 93.8 |
| C-C | vinyl radical ([CH]=C) + [CH2]SC=CSC | 94.1 |
| C-H | C=CCSC=[C]SC + hydrogen atom ([H]) | 102.6 |
| C-H | C=CCS[C]=CSC + hydrogen atom ([H]) | 103.9 |
| C-H | C=[C]CSC=CSC + hydrogen atom ([H]) | 109.6 |
| C-H | [CH]=CCSC=CSC + hydrogen atom ([H]) | 111.4 |